Computed reaction thermochemistry (gas phase, 298.15 K, from a machine-learned potential, ±0.6 kcal/mol)

reaction: reaction enthalpy (kcal/mol) | ΔG (kcal/mol)
- COCCC([SiH3])=S + C ⇌ CC([SiH3])=S + CCOC: 3.6 | 0.5
- COCCC([SiH3])=S + ClCl ⇌ COCC(Cl)C([SiH3])=S + Cl: -28.0 | -27.4
- COCCC([SiH3])=S + ClCl ⇌ COC(Cl)CC([SiH3])=S + Cl: -33.7 | -33.1
- COCCC([SiH3])=S + C ⇌ CCC([SiH3])=S + COC: 6.7 | 4.3
- CP(C)CC(N)=S + C ⇌ CCP(C)C + NC=S: 10.0 | 7.9
- CP(C)CC(N)=S + ClCl ⇌ CP(CCl)CC(N)=S + Cl: -27.3 | -25.7
- CP(C)CC(N)=S + ClCl ⇌ CP(C)C(Cl)C(N)=S + Cl: -27.7 | -26.8